## Bond strengths, calculated (isolated molecules, 298.15 K, ±0.5 kcal/mol)

### c1occ2c1COCN2

| bond | radicals formed | bond dissociation enthalpy (kcal/mol) |
| --- | --- | --- |
| C-H | [c]1occ2c1NCOC2 + hydrogen atom, [H] | 120.6 |
| C-H | [c]1occ2c1COCN2 + hydrogen atom, [H] | 119.4 |
| C-H | [CH]1Nc2cocc2CO1 + hydrogen atom, [H] | 91.7 |
| C-H | [CH]1OCNc2cocc21 + hydrogen atom, [H] | 84.9 |
| N-H | c1occ2c1COC[N]2 + hydrogen atom, [H] | 81.8 |

### c1onc2c1CCCCC2

| bond | radicals formed | bond dissociation enthalpy (kcal/mol) |
| --- | --- | --- |
| C-H | [c]1onc2c1CCCCC2 + hydrogen atom, [H] | 118.0 |
| C-H | [CH]1CCCc2nocc2C1 + hydrogen atom, [H] | 99.0 |
| C-H | [CH]1CCCc2conc2C1 + hydrogen atom, [H] | 98.9 |
| C-H | [CH]1CCc2conc2CC1 + hydrogen atom, [H] | 98.1 |
| C-H | [CH]1CCCCc2conc21 + hydrogen atom, [H] | 92.4 |
| C-H | [CH]1CCCCc2nocc21 + hydrogen atom, [H] | 91.3 |

### c1onc2c1CCCN2

| bond | radicals formed | bond dissociation enthalpy (kcal/mol) |
| --- | --- | --- |
| C-H | [c]1onc2c1CCCN2 + hydrogen atom, [H] | 117.6 |
| C-H | [CH]1CNc2nocc2C1 + hydrogen atom, [H] | 100.4 |
| N-H | c1onc2c1CCC[N]2 + hydrogen atom, [H] | 91.8 |
| C-H | [CH]1CCc2conc2N1 + hydrogen atom, [H] | 91.5 |
| C-H | [CH]1CCNc2nocc21 + hydrogen atom, [H] | 87.8 |

### c1onc2c1NC2

| bond | radicals formed | bond dissociation enthalpy (kcal/mol) |
| --- | --- | --- |
| C-H | [c]1onc2c1NC2 + hydrogen atom, [H] | 118.9 |
| C-H | [CH]1Nc2conc21 + hydrogen atom, [H] | 94.7 |
| N-H | c1onc2c1[N]C2 + hydrogen atom, [H] | 87.4 |

### c1onc2c1NCN2

| bond | radicals formed | bond dissociation enthalpy (kcal/mol) |
| --- | --- | --- |
| C-H | [c]1onc2c1NCN2 + hydrogen atom, [H] | 117.9 |
| C-H | [CH]1Nc2conc2N1 + hydrogen atom, [H] | 86.9 |
| N-H | c1onc2c1NC[N]2 + hydrogen atom, [H] | 83.8 |
| N-H | c1onc2c1[N]CN2 + hydrogen atom, [H] | 77.4 |

### c1onc2cc3c(cc12)CCCCC3

| bond | radicals formed | bond dissociation enthalpy (kcal/mol) |
| --- | --- | --- |
| C-H | [c]1onc2cc3c(cc12)CCCCC3 + hydrogen atom, [H] | 118.6 |
| C-H | [c]1c2c(cc3conc13)CCCCC2 + hydrogen atom, [H] | 114.5 |
| C-H | [c]1c2c(cc3nocc13)CCCCC2 + hydrogen atom, [H] | 113.0 |
| C-H | [CH]1CCc2cc3conc3cc2CC1 + hydrogen atom, [H] | 98.8 |
| C-H | [CH]1CCCc2cc3nocc3cc2C1 + hydrogen atom, [H] | 98.2 |
| C-H | [CH]1CCCc2cc3conc3cc2C1 + hydrogen atom, [H] | 98.2 |
| C-H | [CH]1CCCCc2cc3conc3cc21 + hydrogen atom, [H] | 89.7 |
| C-H | [CH]1CCCCc2cc3nocc3cc21 + hydrogen atom, [H] | 88.6 |